**Enthalpies of isomers (calculated, gas phase, 298.15 K)**

C19H29NO (±0.3 kcal/mol)

isomer: ΔH relative to the lowest isomer listed (kcal/mol)
- c1ccc(CCCN2CCCO[C@H]3CCCC[C@@H]3C2)cc1: 0.0
- c1ccc(CCCN2CCCO[C@H]3CCCC[C@H]3C2)cc1: 0.3

C7H8O3 (±0.2 kcal/mol)

- C=C/C=C/C(=O)C(=O)OC: 0.0
- C=C/C=C\C(=O)C(=O)OC: 1.8

C12H9BN8O3 (±0.3 kcal/mol)

- NC(=O)c1c(B(O)O)ncc2nc(/N=N\c3cnncn3)ccc12: 4.8
- NC(=O)c1c(B(O)O)ncc2nc(/N=N/c3cnncn3)ccc12: 0.0

C13H19N5O5S (±0.3 kcal/mol)

- CS(=O)(=O)[C@]1([C@H](CCO)Nc2nccc3onnc23)CNCOC1: 0.0
- CS(=O)(=O)[C@]1([C@@H](CCO)Nc2nccc3onnc23)CNCOC1: 1.3

C6H7NO4 (±0.5 kcal/mol)

- COC(=O)COC(=O)CC#N: 0.0
- COC(=O)CC(=O)OCC#N: 2.4

C9H17NO2S (±0.2 kcal/mol)

- CO[C@H]1CC[C@H](C(N)=O)[C@H](SC)C1: 1.5
- CO[C@H]1CC[C@@H](C(N)=O)[C@@H](SC)C1: 1.6
- CO[C@H]1CC[C@@H](C(N)=O)[C@H](SC)C1: 0.1
- CO[C@H]1CC[C@H](C(N)=O)[C@@H](SC)C1: 0.0